## Computed geometry (gas phase, Å, at the energy minimum)

### CC[C@@H](Cc1ccc([N+](=O)[O-])cc1)C(=O)O, C11H13NO4

Rotational constants (GHz): 1.324, 0.238, 0.227

29
C11H13NO4
H -0.8197 -1.2296 -2.0465
C 0.7251 -0.4172 -0.7950
C 1.8254 -0.7242 0.0068
H -2.8196 4.2193 0.4984
C 0.2610 1.0042 -0.9491
H -2.2087 3.1543 1.7567
C -2.4995 3.2003 0.7072
H -1.7094 0.6712 -0.1218
C -0.3773 1.2113 1.4368
C 2.2297 -2.0403 0.1889
O -1.1454 0.3921 2.1774
C -0.8755 1.3606 0.0188
H -3.3568 2.5415 0.5693
H 2.3651 0.0751 0.4960
O 2.8866 -4.6513 0.4786
O 1.2951 -5.3048 -0.8372
O 0.5988 1.7631 1.8779
H -0.1055 -3.5916 -1.7247
H 1.0899 1.6892 -0.7697
H 3.0793 -2.2942 0.8026
H -0.7445 0.3610 3.0564
C 0.0312 -1.4570 -1.4177
C 0.4182 -2.7781 -1.2485
H -0.0964 1.1700 -1.9664
N 1.9307 -4.4390 -0.2531
H -0.4973 3.4649 -0.0487
C -1.3481 2.7987 -0.2029
C 1.5144 -3.0446 -0.4425
H -1.6470 2.8951 -1.2482

### N#Cc1nc([N+](=O)[O-])cs1, C4HN3O2S

Rotational constants (GHz): 2.633, 0.769, 0.595

11
C4HN3O2S
C -2.2809 0.9848 1.3823
C -1.2745 0.3822 0.5699
H 0.3046 -1.5299 -1.8548
S -1.7057 -0.7110 -0.6972
N -3.1346 1.4458 2.0135
O 2.6552 -0.7464 -1.1291
N 0.0046 0.6008 0.7159
N 2.1264 -0.0601 -0.2632
C 0.6695 -0.1236 -0.2089
O 2.6947 0.6536 0.5374
C -0.0591 -0.8963 -1.0658

### CC(=O)N[C@@H]1CCC[C@H](Sc2ccccc2)C1, C14H19NOS

Rotational constants (GHz): 0.582, 0.238, 0.189

36
C14H19NOS
H 3.3493 0.0023 1.2937
C 3.1101 -1.8619 2.3342
C -0.1230 0.0301 -0.6268
H -0.8869 1.5424 0.6996
H 1.5730 1.1628 0.0448
C 3.0395 -1.0314 1.2232
C 2.3007 -3.7042 1.0141
S 2.4871 -0.4838 -1.4227
C 2.7455 -3.2014 2.2309
H 2.0171 -4.7436 0.9277
H -2.0561 2.8614 -0.9944
C -1.1761 1.0590 -0.2364
H 0.3493 3.3362 -0.6688
H -0.4333 -0.4833 -1.5439
H -0.0645 3.5505 -2.3591
H 1.8463 -3.2494 -1.0411
N -2.4363 0.3889 0.0222
H -5.4634 0.7089 0.4275
C 2.2071 -2.8697 -0.0956
H -0.0260 -0.7225 0.1576
C 1.1007 1.7822 -1.9533
H -4.9410 0.0949 1.9898
C 1.2177 0.7043 -0.8816
H 3.4642 -1.4675 3.2762
H -1.6719 1.6609 -2.2303
H 2.8117 -3.8487 3.0937
H 2.0669 2.2676 -2.0945
O -3.2220 2.0022 1.3928
H -4.6087 -0.8420 0.5166
C -4.6751 0.1590 0.9381
H 0.8328 1.3084 -2.9026
C 2.5769 -1.5293 0.0036
C 0.0332 2.8041 -1.5704
C -1.3103 2.1329 -1.3112
H -2.6447 -0.4611 -0.4703
C -3.3899 0.9407 0.8164

### CC(=O)CC(=O)/C=C(/O)C#N, C7H7NO3

Rotational constants (GHz): 1.377, 1.006, 0.683

18
C7H7NO3
C -0.1908 -1.3674 0.4482
C -0.6770 1.6319 0.4849
H -1.4976 -2.5096 1.6846
C -1.5035 -2.0523 0.7006
H -1.6974 -2.8025 -0.0653
C 0.6790 1.9919 0.1775
H -2.3005 -1.3091 0.6465
H 0.3658 3.6044 1.1614
O 1.0692 3.2063 0.6425
H -0.8387 -0.2389 -1.2560
H 0.0650 -1.6972 -1.6420
O 2.2340 -0.5846 -1.7611
C 1.5402 1.2374 -0.5215
H 2.5309 1.6423 -0.6769
N -1.7809 1.4158 0.7611
C 0.0221 -0.8434 -0.9649
O 0.6556 -1.2325 1.3020
C 1.3246 -0.0925 -1.1216